Bond strengths (calculated, gas phase, 298.15 K, ±0.6 kcal/mol)

C=CC(CCO)CC(C=C)c1ccc(OC)cc1:

{"bond": "C-H", "radicals_formed": "C=CC(CCO)CC(C=C)c1c[c]c(OC)cc1 + [H]", "bond_dissociation_enthalpy_kcal_per_mol": 112.9}
{"bond": "C-H", "radicals_formed": "C=CC(CCO)CC(C=C)c1[c]cc(OC)cc1 + [H]", "bond_dissociation_enthalpy_kcal_per_mol": 112.6}
{"bond": "C-H", "radicals_formed": "[CH]=CC(CCO)CC(C=C)c1ccc(OC)cc1 + [H]", "bond_dissociation_enthalpy_kcal_per_mol": 111.3}
{"bond": "C-H", "radicals_formed": "[CH]=CC(CC(C=C)CCO)c1ccc(OC)cc1 + [H]", "bond_dissociation_enthalpy_kcal_per_mol": 110.5}
{"bond": "C-H", "radicals_formed": "C=[C]C(CC(C=C)CCO)c1ccc(OC)cc1 + [H]", "bond_dissociation_enthalpy_kcal_per_mol": 107.9}
{"bond": "C-H", "radicals_formed": "C=[C]C(CCO)CC(C=C)c1ccc(OC)cc1 + [H]", "bond_dissociation_enthalpy_kcal_per_mol": 107.7}
{"bond": "O-H", "radicals_formed": "C=CC(CC[O])CC(C=C)c1ccc(OC)cc1 + [H]", "bond_dissociation_enthalpy_kcal_per_mol": 104.4}
{"bond": "C-O", "radicals_formed": "C=CC(CCO)CC(C=C)c1cc[c]cc1 + C[O]", "bond_dissociation_enthalpy_kcal_per_mol": 101.6}
{"bond": "C-H", "radicals_formed": "C=CC([CH]CO)CC(C=C)c1ccc(OC)cc1 + [H]", "bond_dissociation_enthalpy_kcal_per_mol": 98.8}
{"bond": "C-H", "radicals_formed": "C=CC([CH]C(C=C)c1ccc(OC)cc1)CCO + [H]", "bond_dissociation_enthalpy_kcal_per_mol": 97.6}
{"bond": "C-H", "radicals_formed": "[CH2]Oc1ccc(C(C=C)CC(C=C)CCO)cc1 + [H]", "bond_dissociation_enthalpy_kcal_per_mol": 97.3}
{"bond": "C-C", "radicals_formed": "[CH]=C + C=CC(C[CH]CCO)c1ccc(OC)cc1", "bond_dissociation_enthalpy_kcal_per_mol": 96.8}
{"bond": "C-H", "radicals_formed": "C=CC(C[CH]O)CC(C=C)c1ccc(OC)cc1 + [H]", "bond_dissociation_enthalpy_kcal_per_mol": 95.6}
{"bond": "C-O", "radicals_formed": "[CH2]CC(C=C)CC(C=C)c1ccc(OC)cc1 + [OH]", "bond_dissociation_enthalpy_kcal_per_mol": 93.9}
{"bond": "C-C", "radicals_formed": "C=C[CH]CC(C=C)CCO + COc1cc[c]cc1", "bond_dissociation_enthalpy_kcal_per_mol": 88.9}
{"bond": "C-C", "radicals_formed": "C=CC(C[CH]c1ccc(OC)cc1)CCO + [CH]=C", "bond_dissociation_enthalpy_kcal_per_mol": 87.9}
{"bond": "C-C", "radicals_formed": "[CH2]C(C=C)CC(C=C)c1ccc(OC)cc1 + [CH2]O", "bond_dissociation_enthalpy_kcal_per_mol": 86.7}
{"bond": "C-H", "radicals_formed": "C=C[C](CCO)CC(C=C)c1ccc(OC)cc1 + [H]", "bond_dissociation_enthalpy_kcal_per_mol": 81.6}
{"bond": "C-H", "radicals_formed": "C=C[C](CC(C=C)CCO)c1ccc(OC)cc1 + [H]", "bond_dissociation_enthalpy_kcal_per_mol": 78.9}
{"bond": "C-C", "radicals_formed": "C=C[CH]CCO + [CH2]C(C=C)c1ccc(OC)cc1", "bond_dissociation_enthalpy_kcal_per_mol": 76.2}
{"bond": "C-C", "radicals_formed": "C=C[CH]CC(C=C)c1ccc(OC)cc1 + [CH2]CO", "bond_dissociation_enthalpy_kcal_per_mol": 75.1}
{"bond": "C-C", "radicals_formed": "[CH2]C(C=C)CCO + C=C[CH]c1ccc(OC)cc1", "bond_dissociation_enthalpy_kcal_per_mol": 67.5}
{"bond": "C-O", "radicals_formed": "C=CC(CCO)CC(C=C)c1ccc([O])cc1 + [CH3]", "bond_dissociation_enthalpy_kcal_per_mol": 63.6}

Brc1nnc[nH]1:

{"bond": "C-H", "radicals_formed": "Brc1nn[c][nH]1 + [H]", "bond_dissociation_enthalpy_kcal_per_mol": 118.6}
{"bond": "N-H", "radicals_formed": "BrC1=NN=C[N]1 + [H]", "bond_dissociation_enthalpy_kcal_per_mol": 99.2}
{"bond": "C-Br", "radicals_formed": "[Br] + [c]1nnc[nH]1", "bond_dissociation_enthalpy_kcal_per_mol": 84.4}

CC#CCC(=O)CCO:

{"bond": "C-C", "radicals_formed": "[CH3] + [C]#CCC(=O)CCO", "bond_dissociation_enthalpy_kcal_per_mol": 126.3}
{"bond": "C-C", "radicals_formed": "[C]#CC + [CH2]C(=O)CCO", "bond_dissociation_enthalpy_kcal_per_mol": 117.6}
{"bond": "O-H", "radicals_formed": "CC#CCC(=O)CC[O] + [H]", "bond_dissociation_enthalpy_kcal_per_mol": 107.6}
{"bond": "C-O", "radicals_formed": "[CH2]CC(=O)CC#CC + [OH]", "bond_dissociation_enthalpy_kcal_per_mol": 96.1}
{"bond": "C-H", "radicals_formed": "CC#CCC(=O)[CH]CO + [H]", "bond_dissociation_enthalpy_kcal_per_mol": 94.9}
{"bond": "C-H", "radicals_formed": "CC#CCC(=O)C[CH]O + [H]", "bond_dissociation_enthalpy_kcal_per_mol": 94.9}
{"bond": "C-H", "radicals_formed": "[CH2]C#CCC(=O)CCO + [H]", "bond_dissociation_enthalpy_kcal_per_mol": 91.2}
{"bond": "C-C", "radicals_formed": "CC#CC[C]=O + [CH2]CO", "bond_dissociation_enthalpy_kcal_per_mol": 87.3}
{"bond": "C-C", "radicals_formed": "[CH2]C(=O)CC#CC + [CH2]O", "bond_dissociation_enthalpy_kcal_per_mol": 82.9}
{"bond": "C-H", "radicals_formed": "CC#C[CH]C(=O)CCO + [H]", "bond_dissociation_enthalpy_kcal_per_mol": 82.4}
{"bond": "C-C", "radicals_formed": "[CH2]C#CC + O=[C]CCO", "bond_dissociation_enthalpy_kcal_per_mol": 72.7}

CC(=Nc1ccc(CN)cc1)NC(=O)C1(F)NC1F:

{"bond": "C-F", "radicals_formed": "CC(=Nc1ccc(CN)cc1)NC(=O)C1(F)[CH]N1 + [F]", "bond_dissociation_enthalpy_kcal_per_mol": 117.1}
{"bond": "C-F", "radicals_formed": "CC(=Nc1ccc(CN)cc1)NC(=O)[C]1NC1F + [F]", "bond_dissociation_enthalpy_kcal_per_mol": 115.7}
{"bond": "C-H", "radicals_formed": "CC(=Nc1c[c]c(CN)cc1)NC(=O)C1(F)NC1F + [H]", "bond_dissociation_enthalpy_kcal_per_mol": 113.7}
{"bond": "C-H", "radicals_formed": "CC(=Nc1[c]cc(CN)cc1)NC(=O)C1(F)NC1F + [H]", "bond_dissociation_enthalpy_kcal_per_mol": 112.9}
{"bond": "C-H", "radicals_formed": "CC(=Nc1ccc(CN)cc1)NC(=O)C1(F)N[C]1F + [H]", "bond_dissociation_enthalpy_kcal_per_mol": 106.6}
{"bond": "N-H", "radicals_formed": "CC(=Nc1ccc(CN)cc1)NC(=O)C1(F)[N]C1F + [H]", "bond_dissociation_enthalpy_kcal_per_mol": 105.6}
{"bond": "C-N", "radicals_formed": "C[C]=Nc1ccc(CN)cc1 + [NH]C(=O)C1(F)NC1F", "bond_dissociation_enthalpy_kcal_per_mol": 104.8}
{"bond": "N-H", "radicals_formed": "CC(=Nc1ccc(C[NH])cc1)NC(=O)C1(F)NC1F + [H]", "bond_dissociation_enthalpy_kcal_per_mol": 100.2}
{"bond": "N-H", "radicals_formed": "CC([N]C(=O)C1(F)NC1F)=Nc1ccc(CN)cc1 + [H]", "bond_dissociation_enthalpy_kcal_per_mol": 97.0}
{"bond": "C-N", "radicals_formed": "CC(=[N])NC(=O)C1(F)NC1F + NCc1cc[c]cc1", "bond_dissociation_enthalpy_kcal_per_mol": 96.9}
{"bond": "C-C", "radicals_formed": "CC(=Nc1cc[c]cc1)NC(=O)C1(F)NC1F + [CH2]N", "bond_dissociation_enthalpy_kcal_per_mol": 96.1}
{"bond": "C-C", "radicals_formed": "CC(=Nc1ccc(CN)cc1)N[C]=O + F[C]1NC1F", "bond_dissociation_enthalpy_kcal_per_mol": 94.8}
{"bond": "C-C", "radicals_formed": "[CH3] + NCc1ccc(N=[C]NC(=O)C2(F)NC2F)cc1", "bond_dissociation_enthalpy_kcal_per_mol": 93.5}
{"bond": "C-H", "radicals_formed": "[CH2]C(=Nc1ccc(CN)cc1)NC(=O)C1(F)NC1F + [H]", "bond_dissociation_enthalpy_kcal_per_mol": 93.5}
{"bond": "C-N", "radicals_formed": "CC([NH])=Nc1ccc(CN)cc1 + O=[C]C1(F)NC1F", "bond_dissociation_enthalpy_kcal_per_mol": 88.6}
{"bond": "C-H", "radicals_formed": "CC(=Nc1ccc([CH]N)cc1)NC(=O)C1(F)NC1F + [H]", "bond_dissociation_enthalpy_kcal_per_mol": 80.4}
{"bond": "C-N", "radicals_formed": "[CH2]c1ccc(N=C(C)NC(=O)C2(F)NC2F)cc1 + [NH2]", "bond_dissociation_enthalpy_kcal_per_mol": 72.6}